Computed positions (Å), relaxed molecules. Atoms in the order of the SMILES, hydrogens last

## C=C[C@H](CF)OC#N

Double bond: C1=C2
Triple bond: C7#N8

Angles: C1–C2–C3 123°, C2–C3–C4 112°, C2–C3–O6 111°, C4–C3–O6 110°, C3–C4–F5 110°, C3–O6–C7 114°, O6–C7–N8 180°

C3 [C@H]: H12, C4, O6 anticlockwise seen from C2

| atom | x (Å) | y (Å) | z (Å) |
| --- | --- | --- | --- |
| C1 | -0.73 | 0.76 | 1.98 |
| C2 | -0.35 | -0.05 | 1.00 |
| C3 | 0.31 | 0.44 | -0.24 |
| C4 | -0.50 | 0.12 | -1.47 |
| F5 | 0.10 | 0.67 | -2.58 |
| O6 | 1.66 | -0.13 | -0.37 |
| C7 | 1.69 | -1.41 | -0.46 |
| N8 | 1.71 | -2.57 | -0.54 |
| H9 | -0.56 | 1.83 | 1.93 |
| H10 | -1.23 | 0.38 | 2.87 |
| H11 | -0.52 | -1.12 | 1.07 |
| H12 | 0.50 | 1.51 | -0.19 |
| H13 | -0.57 | -0.96 | -1.62 |
| H14 | -1.50 | 0.54 | -1.37 |

## CS(=O)(=O)C(=O)/C=C/[C@H](O)c1ccc(Cl)cc1

Double bonds: S2=O3, S2=O4, C5=O6, C7=C8
Aromatic bonds: C11:C12, C11:C17, C12:C13, C13:C14, C14:C16, C16:C17

Angles: C1–S2–O3 109°, C1–S2–O4 109°, C1–S2–C5 102°, O3–S2–O4 119°, O3–S2–C5 108°, O4–S2–C5 108°, S2–C5–O6 117°, S2–C5–C7 118°, O6–C5–C7 125°, C5–C7–C8 124°, C7–C8–C9 124°, C8–C9–O10 108°, C8–C9–C11 110°, O10–C9–C11 112°, C9–C11–C12 120°, C9–C11–C17 121°, C12–C11–C17 119°, C11–C12–C13 120°, C12–C13–C14 119°, C13–C14–Cl15 119°, C13–C14–C16 121°, Cl15–C14–C16 119°, C14–C16–C17 119°, C11–C17–C16 121°

C9 [C@H]: H23, O10, C11 anticlockwise seen from C8
C7=C8 E: C5 and C9 on opposite sides

| atom | x (Å) | y (Å) | z (Å) |
| --- | --- | --- | --- |
| C1 | 2.36 | 2.49 | -3.54 |
| S2 | 1.92 | 1.53 | -2.13 |
| O3 | 1.32 | 2.39 | -1.15 |
| O4 | 3.04 | 0.71 | -1.76 |
| C5 | 0.60 | 0.44 | -2.81 |
| O6 | 0.29 | 0.61 | -3.96 |
| C7 | 0.01 | -0.55 | -1.92 |
| C8 | 0.41 | -0.75 | -0.66 |
| C9 | -0.20 | -1.77 | 0.25 |
| O10 | -1.20 | -2.47 | -0.47 |
| C11 | -0.76 | -1.10 | 1.49 |
| C12 | -1.85 | -0.23 | 1.38 |
| C13 | -2.38 | 0.38 | 2.51 |
| C14 | -1.80 | 0.13 | 3.75 |
| Cl15 | -2.45 | 0.89 | 5.16 |
| C16 | -0.71 | -0.72 | 3.88 |
| C17 | -0.20 | -1.33 | 2.74 |
| H18 | 1.50 | 3.05 | -3.88 |
| H19 | 2.74 | 1.83 | -4.32 |
| H20 | 3.14 | 3.15 | -3.19 |
| H21 | -0.79 | -1.14 | -2.36 |
| H22 | 1.21 | -0.17 | -0.22 |
| H23 | 0.60 | -2.45 | 0.56 |
| H24 | -1.66 | -3.05 | 0.15 |
| H25 | -2.29 | -0.04 | 0.41 |
| H26 | -3.22 | 1.05 | 2.43 |
| H27 | -0.28 | -0.90 | 4.85 |
| H28 | 0.65 | -2.00 | 2.83 |

## COC(=O)c1ccc(-c2ccc(C)cc2)o1

Double bond: C3=O4
Aromatic bonds: C5:C6, C5:O16, C6:C7, C7:C8, C8:O16, C9:C10, C9:C15, C10:C11, C11:C12, C12:C14, C14:C15

Angles: C1–O2–C3 114°, O2–C3–O4 124°, O2–C3–C5 111°, O4–C3–C5 125°, C3–C5–C6 133°, C3–C5–O16 117°, C6–C5–O16 110°, C5–C6–C7 106°, C6–C7–C8 106°, C7–C8–C9 133°, C7–C8–O16 110°, C9–C8–O16 117°, C8–C9–C10 120°, C8–C9–C15 121°, C10–C9–C15 119°, C9–C10–C11 120°, C10–C11–C12 121°, C11–C12–C13 121°, C11–C12–C14 118°, C13–C12–C14 121°, C12–C14–C15 122°, C9–C15–C14 120°, C5–O16–C8 107°

| atom | x (Å) | y (Å) | z (Å) |
| --- | --- | --- | --- |
| C1 | -3.62 | 0.31 | 4.71 |
| O2 | -2.54 | 0.80 | 3.90 |
| C3 | -2.28 | 0.05 | 2.82 |
| O4 | -2.88 | -0.96 | 2.53 |
| C5 | -1.18 | 0.62 | 2.05 |
| C6 | -0.41 | 1.73 | 2.22 |
| C7 | 0.50 | 1.75 | 1.13 |
| C8 | 0.22 | 0.64 | 0.37 |
| C9 | 0.79 | 0.10 | -0.85 |
| C10 | 1.85 | 0.76 | -1.49 |
| C11 | 2.39 | 0.25 | -2.65 |
| C12 | 1.91 | -0.93 | -3.22 |
| C13 | 2.48 | -1.46 | -4.50 |
| C14 | 0.86 | -1.58 | -2.58 |
| C15 | 0.30 | -1.08 | -1.41 |
| O16 | -0.80 | -0.05 | 0.93 |
| H17 | -3.71 | 1.01 | 5.53 |
| H18 | -4.54 | 0.28 | 4.13 |
| H19 | -3.39 | -0.69 | 5.07 |
| H20 | -0.50 | 2.44 | 3.02 |
| H21 | 1.26 | 2.48 | 0.92 |
| H22 | 2.25 | 1.67 | -1.07 |
| H23 | 3.21 | 0.77 | -3.13 |
| H24 | 3.53 | -1.21 | -4.60 |
| H25 | 1.96 | -1.04 | -5.36 |
| H26 | 2.39 | -2.55 | -4.55 |
| H27 | 0.47 | -2.50 | -3.00 |
| H28 | -0.51 | -1.60 | -0.92 |